# Heats of reaction (computed, gas phase, 298.15 K, machine-learned potential, ±3 kJ/mol)

reaction: type | reaction enthalpy (kJ/mol) | ΔG (kJ/mol) | log10 K
Nc1ccc(C2CCCC2=O)cc1 + chlorine (ClCl) = Nc1ccc(C2CCC(Cl)C2=O)cc1 + hydrogen chloride (Cl): chlorination of a saturated carbon | -118.5 | -115.2 | 20.2
Nc1ccc(C2CCCC2=O)cc1 + hydrogen ([H][H]) = Nc1ccc(C2CCCC2O)cc1: hydrogenation of the C=O bond | -57.9 | -21.9 | 3.8
Nc1ccc(C2CCCC2=O)cc1 + methanol (CO) = COC1(O)CCCC1c1ccc(N)cc1: addition of methanol to the carbonyl group | -40.4 | 14.1 | -2.5
Nc1ccc(C2CCCC2=O)cc1 + methylamine (CN) = CN=C1CCCC1c1ccc(N)cc1 + water (O): imine formation with methylamine | -6.0 | -0.1 | 0.0
Nc1ccc(C2CCCC2=O)cc1 + hydrogen cyanide (C#N) = N#CC1(O)CCCC1c1ccc(N)cc1: addition of hydrogen cyanide to the carbonyl group | -53.2 | -6.3 | 1.1
Nc1ccc(C2CCCC2=O)cc1 + nitric acid (O[N+](=O)[O-]) = Nc1ccc(C2CCCC2=O)c([N+](=O)[O-])c1 + water (O): nitration of the aromatic ring with nitric acid | -126.0 | -116.5 | 20.4
Nc1ccc(C2CCCC2=O)cc1 + chlorine (ClCl) = Nc1ccc(C2CCCC2=O)c(Cl)c1 + hydrogen chloride (Cl): chlorination of the aromatic ring | -127.3 | -123.3 | 21.6
Nc1ccc(C2CCCC2=O)cc1 + nitric acid (O[N+](=O)[O-]) = Nc1ccc(C2CCCC2=O)cc1[N+](=O)[O-] + water (O): nitration of the aromatic ring with nitric acid | -139.9 | -132.2 | 23.2